Calculated conformers (isolated molecules, atoms numbered as in the SMILES, hydrogens last, from a machine-learned potential, ±0.004 eV)

CN(c1cccnc1)c1nn[nH]n1:

conformer	shape	ΔE (eV)
1	C1-N2-C3-C4 157°; C1-N2-C9-N10 -8°	0.000
2	C1-N2-C3-C4 -155°; C1-N2-C9-N10 -175°	0.003
3	C1-N2-C3-C4 -19°; C1-N2-C9-N10 -10°	0.020
4	C1-N2-C3-C4 24°; C1-N2-C9-N10 -171°	0.038

CN(c1cccnc1C#N)c1cc(C#N)cnc1S(C)(=O)=O:

conformer	shape	ΔE (eV)
1	C1-N2-C3-C4 16°; C1-N2-C11-C12 77°; N17-C18-S19-C20 -19°	0.000
2	C1-N2-C3-C4 21°; C1-N2-C11-C12 -115°; N17-C18-S19-C20 -39°	0.013
3	C1-N2-C3-C4 -79°; C1-N2-C11-C12 -13°; N17-C18-S19-C20 18°	0.034
4	C1-N2-C3-C4 -109°; C1-N2-C11-C12 12°; N17-C18-S19-C20 -28°	0.094
5	C1-N2-C3-C4 -148°; C1-N2-C11-C12 -92°; N17-C18-S19-C20 5°	0.137